**Computed bond dissociation enthalpies (isolated molecules, 298.15 K, some bonds left out, machine-learned potential, ±0.5 kcal/mol)**

**CC(=O)Cc1cc(CF)n[nH]1**

bond	radicals formed	bond dissociation enthalpy (kcal/mol)
C-H	CC(=O)Cc1[c]c(CF)n[nH]1 + [H] (hydrogen atom)	120.6
C-C	CC(=O)Cc1c[c]n[nH]1 + [CH2]F	109.4
C-C	[CH2]C(C)=O + FCc1c[c][nH]n1	106.1
N-H	CC(=O)CC1=CC(CF)=N[N]1 + [H] (hydrogen atom)	105.9
C-F	[CH2]c1cc(CC(C)=O)[nH]n1 + [F] (fluorine atom)	101.4
C-H	[CH2]C(=O)Cc1cc(CF)n[nH]1 + [H] (hydrogen atom)	96.4
C-H	CC(=O)Cc1cc([CH]F)n[nH]1 + [H] (hydrogen atom)	90.8
C-C	[CH3] (methyl radical) + O=[C]Cc1cc(CF)n[nH]1	86.5
C-H	CC(=O)[CH]c1cc(CF)n[nH]1 + [H] (hydrogen atom)	79.9
C-C	C[C]=O (acetyl radical) + [CH2]c1cc(CF)n[nH]1	72.6

**CC(=O)Cc1cc(N(C)C)n[nH]1**

bond	radicals formed	bond dissociation enthalpy (kcal/mol)
C-H	CC(=O)Cc1[c]c(N(C)C)n[nH]1 + [H] (hydrogen atom)	119.7
C-C	[CH2]C(C)=O + CN(C)c1c[c][nH]n1	105.1
C-N	CC(=O)Cc1c[c]n[nH]1 + C[N]C	101.2
C-H	[CH2]C(=O)Cc1cc(N(C)C)n[nH]1 + [H] (hydrogen atom)	96.3
C-H	[CH2]N(C)c1cc(CC(C)=O)[nH]n1 + [H] (hydrogen atom)	91.1
N-H	CC(=O)CC1=CC(N(C)C)=N[N]1 + [H] (hydrogen atom)	88.4
C-C	[CH3] (methyl radical) + CN(C)c1cc(C[C]=O)[nH]n1	85.9
C-H	CC(=O)[CH]c1cc(N(C)C)n[nH]1 + [H] (hydrogen atom)	78.3
C-C	C[C]=O (acetyl radical) + [CH2]c1cc(N(C)C)n[nH]1	71.6
C-N	C[N]c1cc(CC(C)=O)[nH]n1 + [CH3] (methyl radical)	70.7

**CC(=O)Cc1cc(Oc2ccccc2)[nH]n1**

bond	radicals formed	bond dissociation enthalpy (kcal/mol)
C-H	CC(=O)Cc1[c]c(Oc2ccccc2)[nH]n1 + [H] (hydrogen atom)	121.5
C-H	CC(=O)Cc1cc(Oc2cc[c]cc2)[nH]n1 + [H] (hydrogen atom)	113.6
C-H	CC(=O)Cc1cc(Oc2[c]cccc2)[nH]n1 + [H] (hydrogen atom)	113.5
C-H	CC(=O)Cc1cc(Oc2c[c]ccc2)[nH]n1 + [H] (hydrogen atom)	112.9
C-C	[CH2]C(C)=O + [c]1cc(Oc2ccccc2)[nH]n1	103.2
N-H	CC(=O)CC1=N[N]C(Oc2ccccc2)=C1 + [H] (hydrogen atom)	97.2
C-H	[CH2]C(=O)Cc1cc(Oc2ccccc2)[nH]n1 + [H] (hydrogen atom)	96.0
C-O	CC(=O)Cc1c[c][nH]n1 + [O]c1ccccc1 (phenoxy radical)	85.5
C-C	[CH3] (methyl radical) + O=[C]Cc1cc(Oc2ccccc2)[nH]n1	85.0
C-H	CC(=O)[CH]c1cc(Oc2ccccc2)[nH]n1 + [H] (hydrogen atom)	83.7
C-C	C[C]=O (acetyl radical) + [CH2]c1cc(Oc2ccccc2)[nH]n1	73.8
C-O	CC(=O)Cc1cc([O])[nH]n1 + [c]1ccccc1 (phenyl radical)	70.6

**CC(=O)Cc1cc([Si](C)(C)C)[nH]n1**

bond	radicals formed	bond dissociation enthalpy (kcal/mol)
C-H	CC(=O)Cc1[c]c([Si](C)(C)C)[nH]n1 + [H] (hydrogen atom)	120.2
C-Si	CC(=O)Cc1c[c][nH]n1 + C[Si](C)C	113.0
N-H	CC(=O)CC1=N[N]C([Si](C)(C)C)=C1 + [H] (hydrogen atom)	106.3
C-C	[CH2]C(C)=O + C[Si](C)(C)c1c[c]n[nH]1	103.4
C-H	[CH2][Si](C)(C)c1cc(CC(C)=O)n[nH]1 + [H] (hydrogen atom)	101.1
C-H	[CH2]C(=O)Cc1cc([Si](C)(C)C)[nH]n1 + [H] (hydrogen atom)	96.0
C-Si	CC(=O)Cc1cc([Si](C)C)[nH]n1 + [CH3] (methyl radical)	92.0
C-H	CC(=O)[CH]c1cc([Si](C)(C)C)[nH]n1 + [H] (hydrogen atom)	85.8
C-C	[CH3] (methyl radical) + C[Si](C)(C)c1cc(C[C]=O)n[nH]1	85.4
C-C	C[C]=O (acetyl radical) + [CH2]c1cc([Si](C)(C)C)[nH]n1	74.1

**CC(=O)Nc1cc(-c2ccccc2)n[nH]1**

bond	radicals formed	bond dissociation enthalpy (kcal/mol)
C-C	CC(=O)Nc1c[c]n[nH]1 + [c]1ccccc1 (phenyl radical)	124.1
C-H	CC(=O)Nc1[c]c(-c2ccccc2)n[nH]1 + [H] (hydrogen atom)	120.2
C-N	CC([NH])=O + [c]1cc(-c2ccccc2)n[nH]1	118.5
C-H	CC(=O)Nc1cc(-c2cc[c]cc2)n[nH]1 + [H] (hydrogen atom)	112.8
C-H	CC(=O)Nc1cc(-c2c[c]ccc2)n[nH]1 + [H] (hydrogen atom)	112.5
C-H	CC(=O)Nc1cc(-c2[c]cccc2)n[nH]1 + [H] (hydrogen atom)	112.1
C-H	[CH2]C(=O)Nc1cc(-c2ccccc2)n[nH]1 + [H] (hydrogen atom)	97.7
N-H	CC(=O)NC1=CC(c2ccccc2)=N[N]1 + [H] (hydrogen atom)	93.5
C-C	[CH3] (methyl radical) + O=[C]Nc1cc(-c2ccccc2)n[nH]1	91.1
N-H	CC(=O)[N]c1cc(-c2ccccc2)n[nH]1 + [H] (hydrogen atom)	90.5
C-N	C[C]=O (acetyl radical) + [NH]c1cc(-c2ccccc2)n[nH]1	80.0

**CC(=O)Nc1cc(Br)[nH]n1**

bond	radicals formed	bond dissociation enthalpy (kcal/mol)
C-H	CC(=O)Nc1[c]c(Br)[nH]n1 + [H] (hydrogen atom)	122.7
C-N	CC([NH])=O + Brc1c[c]n[nH]1	116.5
N-H	CC(=O)[N]c1cc(Br)[nH]n1 + [H] (hydrogen atom)	99.4
C-H	[CH2]C(=O)Nc1cc(Br)[nH]n1 + [H] (hydrogen atom)	98.0
N-H	CC(=O)NC1=N[N]C(Br)=C1 + [H] (hydrogen atom)	95.7
C-C	[CH3] (methyl radical) + O=[C]Nc1cc(Br)[nH]n1	89.2
C-Br	CC(=O)Nc1c[c][nH]n1 + [Br] (bromine atom)	86.0
C-N	C[C]=O (acetyl radical) + [NH]c1cc(Br)[nH]n1	84.8

**CC(=O)Nc1cc(C(C)=O)[nH]n1**

bond	radicals formed	bond dissociation enthalpy (kcal/mol)
C-H	CC(=O)Nc1[c]c(C(C)=O)[nH]n1 + [H] (hydrogen atom)	121.7
C-N	CC([NH])=O + CC(=O)c1c[c]n[nH]1	117.5
C-C	CC(=O)Nc1c[c][nH]n1 + C[C]=O (acetyl radical)	107.5
N-H	CC(=O)NC1=N[N]C(C(C)=O)=C1 + [H] (hydrogen atom)	100.6
N-H	CC(=O)[N]c1cc(C(C)=O)[nH]n1 + [H] (hydrogen atom)	99.7
C-H	[CH2]C(=O)Nc1cc(C(C)=O)[nH]n1 + [H] (hydrogen atom)	98.0
C-H	[CH2]C(=O)c1cc(NC(C)=O)n[nH]1 + [H] (hydrogen atom)	96.1
C-C	[CH3] (methyl radical) + CC(=O)c1cc(N[C]=O)n[nH]1	89.4
C-C	CC(=O)Nc1cc([C]=O)[nH]n1 + [CH3] (methyl radical)	88.7
C-N	C[C]=O (acetyl radical) + CC(=O)c1cc([NH])n[nH]1	85.3

**CC(=O)Nc1cc(C(C)=O)n[nH]1**

bond	radicals formed	bond dissociation enthalpy (kcal/mol)
C-H	CC(=O)Nc1[c]c(C(C)=O)n[nH]1 + [H] (hydrogen atom)	122.3
C-N	CC([NH])=O + CC(=O)c1c[c][nH]n1	119.2
C-C	CC(=O)Nc1c[c]n[nH]1 + C[C]=O (acetyl radical)	104.7
N-H	CC(=O)NC1=CC(C(C)=O)=N[N]1 + [H] (hydrogen atom)	99.6
C-H	[CH2]C(=O)Nc1cc(C(C)=O)n[nH]1 + [H] (hydrogen atom)	97.9
C-H	[CH2]C(=O)c1cc(NC(C)=O)[nH]n1 + [H] (hydrogen atom)	95.8
C-C	[CH3] (methyl radical) + CC(=O)c1cc(N[C]=O)[nH]n1	91.6
C-C	CC(=O)Nc1cc([C]=O)n[nH]1 + [CH3] (methyl radical)	87.8
C-N	C[C]=O (acetyl radical) + CC(=O)c1cc([NH])[nH]n1	81.7